Electron affinities of radicals, calculated (isolated molecules, 298.15 K, machine-learned potential, ±2 kJ/mol)

radical: anion | electron affinity (kJ/mol)
- C=CCC(O)[CH]C(N)=O: C=CCC(O)[CH-]C(N)=O | 185
- C=CCC([O])CC(N)=O: C=CCC([O-])CC(N)=O | 289
- N#C[CH]BCCl: N#C[CH-]BCCl | 315
- [O]B(O)C1CCSCO1: [O-]B(O)C1CCSCO1 | 318
- C=CCC(O)CC([NH])=O: C=CCC(O)CC([NH-])=O | 326